## Bond dissociation enthalpies of OB(O)C#CCCF, computed (gas phase, 298.15 K, ±1.9 kJ/mol)

{"bond": "B-O", "radicals_formed": "[OH] + O[B]C#CCCF", "bond_dissociation_enthalpy_kj_per_mol": 617}
{"bond": "C-B", "radicals_formed": "O[B]O + [C]#CCCF", "bond_dissociation_enthalpy_kj_per_mol": 605}
{"bond": "C-C", "radicals_formed": "[C]#CB(O)O + [CH2]CF", "bond_dissociation_enthalpy_kj_per_mol": 522}
{"bond": "O-H", "radicals_formed": "[O]B(O)C#CCCF + [H]", "bond_dissociation_enthalpy_kj_per_mol": 488}
{"bond": "C-F", "radicals_formed": "[CH2]CC#CB(O)O + [F]", "bond_dissociation_enthalpy_kj_per_mol": 475}
{"bond": "C-H", "radicals_formed": "OB(O)C#CC[CH]F + [H]", "bond_dissociation_enthalpy_kj_per_mol": 421}
{"bond": "C-H", "radicals_formed": "OB(O)C#C[CH]CF + [H]", "bond_dissociation_enthalpy_kj_per_mol": 374}
{"bond": "C-C", "radicals_formed": "[CH2]C#CB(O)O + [CH2]F", "bond_dissociation_enthalpy_kj_per_mol": 333}